Bond strengths (calculated, isolated molecules, 298.15 K, some bonds left out, from a machine-learned potential, ±2 kJ/mol)

CSC(NCN)C(=O)O:

{"bond": "C-S", "radicals_formed": "methyl radical ([CH3]) + NCNC([S])C(=O)O", "bond_dissociation_enthalpy_kj_per_mol": 319.8}
{"bond": "C-S", "radicals_formed": "C[S] + NCN[CH]C(=O)O", "bond_dissociation_enthalpy_kj_per_mol": 218.9}
{"bond": "C-N", "radicals_formed": "CS[CH]C(=O)O + [NH]CN", "bond_dissociation_enthalpy_kj_per_mol": 291.0}
{"bond": "C-N", "radicals_formed": "CSC([NH])C(=O)O + [CH2]N", "bond_dissociation_enthalpy_kj_per_mol": 334.5}
{"bond": "C-N", "radicals_formed": "[CH2]NC(SC)C(=O)O + amino radical ([NH2])", "bond_dissociation_enthalpy_kj_per_mol": 348.6}
{"bond": "C-C", "radicals_formed": "CS[CH]NCN + O=[C]O", "bond_dissociation_enthalpy_kj_per_mol": 337.8}
{"bond": "C-O", "radicals_formed": "CSC([C]=O)NCN + hydroxyl radical ([OH])", "bond_dissociation_enthalpy_kj_per_mol": 457.1}
{"bond": "C-H", "radicals_formed": "[CH2]SC(NCN)C(=O)O + hydrogen atom ([H])", "bond_dissociation_enthalpy_kj_per_mol": 395.9}
{"bond": "C-H", "radicals_formed": "CS[C](NCN)C(=O)O + hydrogen atom ([H])", "bond_dissociation_enthalpy_kj_per_mol": 345.1}
{"bond": "N-H", "radicals_formed": "CSC([N]CN)C(=O)O + hydrogen atom ([H])", "bond_dissociation_enthalpy_kj_per_mol": 415.7}
{"bond": "C-H", "radicals_formed": "CSC(N[CH]N)C(=O)O + hydrogen atom ([H])", "bond_dissociation_enthalpy_kj_per_mol": 382.3}
{"bond": "N-H", "radicals_formed": "CSC(NC[NH])C(=O)O + hydrogen atom ([H])", "bond_dissociation_enthalpy_kj_per_mol": 425.6}

Cc1ccc(C=CC=N)cc1:

{"bond": "C-C", "radicals_formed": "methyl radical ([CH3]) + N=CC=Cc1cc[c]cc1", "bond_dissociation_enthalpy_kj_per_mol": 433.9}
{"bond": "C-C", "radicals_formed": "Cc1cc[c]cc1 + [CH]=CC=N", "bond_dissociation_enthalpy_kj_per_mol": 496.2}
{"bond": "C-C", "radicals_formed": "[CH]=Cc1ccc(C)cc1 + [CH]=N", "bond_dissociation_enthalpy_kj_per_mol": 437.4}
{"bond": "C-H", "radicals_formed": "[CH2]c1ccc(C=CC=N)cc1 + hydrogen atom ([H])", "bond_dissociation_enthalpy_kj_per_mol": 370.5}
{"bond": "C-H", "radicals_formed": "Cc1[c]cc(C=CC=N)cc1 + hydrogen atom ([H])", "bond_dissociation_enthalpy_kj_per_mol": 471.3}
{"bond": "C-H", "radicals_formed": "Cc1c[c]c(C=CC=N)cc1 + hydrogen atom ([H])", "bond_dissociation_enthalpy_kj_per_mol": 472.0}
{"bond": "C-H", "radicals_formed": "Cc1ccc([C]=CC=N)cc1 + hydrogen atom ([H])", "bond_dissociation_enthalpy_kj_per_mol": 440.3}
{"bond": "C-H", "radicals_formed": "Cc1ccc(C=[C]C=N)cc1 + hydrogen atom ([H])", "bond_dissociation_enthalpy_kj_per_mol": 447.1}
{"bond": "C-H", "radicals_formed": "Cc1ccc(C=C[C]=N)cc1 + hydrogen atom ([H])", "bond_dissociation_enthalpy_kj_per_mol": 404.9}
{"bond": "N-H", "radicals_formed": "Cc1ccc(C=CC=[N])cc1 + hydrogen atom ([H])", "bond_dissociation_enthalpy_kj_per_mol": 381.8}

CSc1cc2ccc(NC(C)=O)cc2o1:

{"bond": "C-S", "radicals_formed": "methyl radical ([CH3]) + CC(=O)Nc1ccc2cc([S])oc2c1", "bond_dissociation_enthalpy_kj_per_mol": 250.1}
{"bond": "C-S", "radicals_formed": "C[S] + CC(=O)Nc1ccc2c[c]oc2c1", "bond_dissociation_enthalpy_kj_per_mol": 393.3}
{"bond": "C-N", "radicals_formed": "CSc1cc2cc[c]cc2o1 + CC([NH])=O", "bond_dissociation_enthalpy_kj_per_mol": 459.8}
{"bond": "C-N", "radicals_formed": "CSc1cc2ccc([NH])cc2o1 + acetyl radical (C[C]=O)", "bond_dissociation_enthalpy_kj_per_mol": 338.7}
{"bond": "C-C", "radicals_formed": "CSc1cc2ccc(N[C]=O)cc2o1 + methyl radical ([CH3])", "bond_dissociation_enthalpy_kj_per_mol": 368.0}
{"bond": "C-H", "radicals_formed": "[CH2]Sc1cc2ccc(NC(C)=O)cc2o1 + hydrogen atom ([H])", "bond_dissociation_enthalpy_kj_per_mol": 400.7}
{"bond": "C-H", "radicals_formed": "CSc1[c]c2ccc(NC(C)=O)cc2o1 + hydrogen atom ([H])", "bond_dissociation_enthalpy_kj_per_mol": 503.6}
{"bond": "C-H", "radicals_formed": "CSc1cc2[c]cc(NC(C)=O)cc2o1 + hydrogen atom ([H])", "bond_dissociation_enthalpy_kj_per_mol": 475.3}
{"bond": "C-H", "radicals_formed": "CSc1cc2c[c]c(NC(C)=O)cc2o1 + hydrogen atom ([H])", "bond_dissociation_enthalpy_kj_per_mol": 474.6}
{"bond": "N-H", "radicals_formed": "CSc1cc2ccc([N]C(C)=O)cc2o1 + hydrogen atom ([H])", "bond_dissociation_enthalpy_kj_per_mol": 392.5}
{"bond": "C-H", "radicals_formed": "[CH2]C(=O)Nc1ccc2cc(SC)oc2c1 + hydrogen atom ([H])", "bond_dissociation_enthalpy_kj_per_mol": 409.1}
{"bond": "C-H", "radicals_formed": "CSc1cc2ccc(NC(C)=O)[c]c2o1 + hydrogen atom ([H])", "bond_dissociation_enthalpy_kj_per_mol": 483.2}

CC(=O)NC1CCOC1SC(N)=O:

{"bond": "C-C", "radicals_formed": "methyl radical ([CH3]) + NC(=O)SC1OCCC1N[C]=O", "bond_dissociation_enthalpy_kj_per_mol": 372.5}
{"bond": "C-N", "radicals_formed": "acetyl radical (C[C]=O) + [NH]C1CCOC1SC(N)=O", "bond_dissociation_enthalpy_kj_per_mol": 406.6}
{"bond": "C-N", "radicals_formed": "CC([NH])=O + NC(=O)SC1[CH]CCO1", "bond_dissociation_enthalpy_kj_per_mol": 394.7}
{"bond": "C-S", "radicals_formed": "CC(=O)NC1CCOC1[S] + N[C]=O", "bond_dissociation_enthalpy_kj_per_mol": 319.2}
{"bond": "C-N", "radicals_formed": "CC(=O)NC1CCOC1S[C]=O + amino radical ([NH2])", "bond_dissociation_enthalpy_kj_per_mol": 397.1}
{"bond": "C-H", "radicals_formed": "[CH2]C(=O)NC1CCOC1SC(N)=O + hydrogen atom ([H])", "bond_dissociation_enthalpy_kj_per_mol": 411.2}
{"bond": "N-H", "radicals_formed": "CC(=O)[N]C1CCOC1SC(N)=O + hydrogen atom ([H])", "bond_dissociation_enthalpy_kj_per_mol": 449.3}
{"bond": "C-H", "radicals_formed": "CC(=O)N[C]1CCOC1SC(N)=O + hydrogen atom ([H])", "bond_dissociation_enthalpy_kj_per_mol": 372.3}
{"bond": "C-H", "radicals_formed": "CC(=O)NC1[CH]COC1SC(N)=O + hydrogen atom ([H])", "bond_dissociation_enthalpy_kj_per_mol": 417.6}
{"bond": "C-H", "radicals_formed": "CC(=O)NC1C[CH]OC1SC(N)=O + hydrogen atom ([H])", "bond_dissociation_enthalpy_kj_per_mol": 400.6}
{"bond": "C-H", "radicals_formed": "CC(=O)NC1CCO[C]1SC(N)=O + hydrogen atom ([H])", "bond_dissociation_enthalpy_kj_per_mol": 368.1}
{"bond": "N-H", "radicals_formed": "CC(=O)NC1CCOC1SC([NH])=O + hydrogen atom ([H])", "bond_dissociation_enthalpy_kj_per_mol": 467.8}

CSc1cnon1:

{"bond": "C-S", "radicals_formed": "methyl radical ([CH3]) + [S]c1cnon1", "bond_dissociation_enthalpy_kj_per_mol": 305.3}
{"bond": "C-S", "radicals_formed": "C[S] + [c]1cnon1", "bond_dissociation_enthalpy_kj_per_mol": 392.7}
{"bond": "C-H", "radicals_formed": "[CH2]Sc1cnon1 + hydrogen atom ([H])", "bond_dissociation_enthalpy_kj_per_mol": 402.7}
{"bond": "C-H", "radicals_formed": "CSc1[c]non1 + hydrogen atom ([H])", "bond_dissociation_enthalpy_kj_per_mol": 501.6}

Nc1ccc(C(=O)O)s1:

{"bond": "C-N", "radicals_formed": "amino radical ([NH2]) + O=C(O)c1cc[c]s1", "bond_dissociation_enthalpy_kj_per_mol": 445.3}
{"bond": "C-C", "radicals_formed": "Nc1cc[c]s1 + O=[C]O", "bond_dissociation_enthalpy_kj_per_mol": 474.5}
{"bond": "C-O", "radicals_formed": "Nc1ccc([C]=O)s1 + hydroxyl radical ([OH])", "bond_dissociation_enthalpy_kj_per_mol": 447.9}
{"bond": "N-H", "radicals_formed": "[NH]c1ccc(C(=O)O)s1 + hydrogen atom ([H])", "bond_dissociation_enthalpy_kj_per_mol": 346.1}
{"bond": "C-H", "radicals_formed": "Nc1[c]cc(C(=O)O)s1 + hydrogen atom ([H])", "bond_dissociation_enthalpy_kj_per_mol": 487.4}
{"bond": "C-H", "radicals_formed": "Nc1c[c]c(C(=O)O)s1 + hydrogen atom ([H])", "bond_dissociation_enthalpy_kj_per_mol": 486.4}
{"bond": "O-H", "radicals_formed": "Nc1ccc(C([O])=O)s1 + hydrogen atom ([H])", "bond_dissociation_enthalpy_kj_per_mol": 459.7}

CCC(C)CCOC(C)=O:

{"bond": "C-C", "radicals_formed": "methyl radical ([CH3]) + [CH2]C(C)CCOC(C)=O", "bond_dissociation_enthalpy_kj_per_mol": 372.3}
{"bond": "C-C", "radicals_formed": "ethyl radical ([CH2]C) + C[CH]CCOC(C)=O", "bond_dissociation_enthalpy_kj_per_mol": 362.4}
{"bond": "C-C", "radicals_formed": "CC[CH]CCOC(C)=O + methyl radical ([CH3])", "bond_dissociation_enthalpy_kj_per_mol": 368.0}
{"bond": "C-C", "radicals_formed": "C[CH]CC + [CH2]COC(C)=O", "bond_dissociation_enthalpy_kj_per_mol": 368.2}
{"bond": "C-C", "radicals_formed": "[CH2]C(C)CC + [CH2]OC(C)=O", "bond_dissociation_enthalpy_kj_per_mol": 372.6}
{"bond": "C-O", "radicals_formed": "[CH2]CC(C)CC + CC([O])=O", "bond_dissociation_enthalpy_kj_per_mol": 372.8}
{"bond": "C-O", "radicals_formed": "CCC(C)CC[O] + acetyl radical (C[C]=O)", "bond_dissociation_enthalpy_kj_per_mol": 417.8}
{"bond": "C-C", "radicals_formed": "CCC(C)CCO[C]=O + methyl radical ([CH3])", "bond_dissociation_enthalpy_kj_per_mol": 392.3}
{"bond": "C-H", "radicals_formed": "[CH2]CC(C)CCOC(C)=O + hydrogen atom ([H])", "bond_dissociation_enthalpy_kj_per_mol": 422.5}
{"bond": "C-H", "radicals_formed": "C[CH]C(C)CCOC(C)=O + hydrogen atom ([H])", "bond_dissociation_enthalpy_kj_per_mol": 411.2}
{"bond": "C-H", "radicals_formed": "CC[C](C)CCOC(C)=O + hydrogen atom ([H])", "bond_dissociation_enthalpy_kj_per_mol": 402.9}
{"bond": "C-H", "radicals_formed": "[CH2]C(CC)CCOC(C)=O + hydrogen atom ([H])", "bond_dissociation_enthalpy_kj_per_mol": 425.0}
{"bond": "C-H", "radicals_formed": "CCC(C)[CH]COC(C)=O + hydrogen atom ([H])", "bond_dissociation_enthalpy_kj_per_mol": 416.7}
{"bond": "C-H", "radicals_formed": "CCC(C)C[CH]OC(C)=O + hydrogen atom ([H])", "bond_dissociation_enthalpy_kj_per_mol": 408.1}
{"bond": "C-H", "radicals_formed": "[CH2]C(=O)OCCC(C)CC + hydrogen atom ([H])", "bond_dissociation_enthalpy_kj_per_mol": 411.3}

CCC(=O)C=O:

{"bond": "C-C", "radicals_formed": "methyl radical ([CH3]) + [CH2]C(=O)C=O", "bond_dissociation_enthalpy_kj_per_mol": 348.7}
{"bond": "C-C", "radicals_formed": "ethyl radical ([CH2]C) + O=[C]C=O", "bond_dissociation_enthalpy_kj_per_mol": 350.1}
{"bond": "C-C", "radicals_formed": "CC[C]=O + formyl radical ([CH]=O)", "bond_dissociation_enthalpy_kj_per_mol": 303.7}
{"bond": "C-H", "radicals_formed": "[CH2]CC(=O)C=O + hydrogen atom ([H])", "bond_dissociation_enthalpy_kj_per_mol": 425.7}
{"bond": "C-H", "radicals_formed": "C[CH]C(=O)C=O + hydrogen atom ([H])", "bond_dissociation_enthalpy_kj_per_mol": 374.1}
{"bond": "C-H", "radicals_formed": "CCC(=O)[C]=O + hydrogen atom ([H])", "bond_dissociation_enthalpy_kj_per_mol": 370.0}